# Reaction enthalpies from bond strengths, calculated (isolated molecules, 298.15 K, bond dissociation enthalpies in kJ/mol, ±2 kJ/mol)

CSCCCN(C)C + hydrogen chloride, Cl -> CSC(Cl)CCN(C)C + hydrogen, [H][H]: ΔH 57 kJ/mol
  broken: C-H in CSCCCN(C)C 389, Cl-H in hydrogen chloride, Cl 431
  formed: C-Cl in CSC(Cl)CCN(C)C 328, H-H in hydrogen, [H][H] 435

C=CCC(=NO)C(=O)O + bromine, BrBr -> O=C(O)Br + C=CCC(Br)=NO: ΔH -9 kJ/mol
  broken: C-C in C=CCC(=NO)C(=O)O 405, Br-Br in bromine, BrBr 192
  formed: C-Br in O=C(O)Br 288, C-Br in C=CCC(Br)=NO 318

CCC=CC(=O)CC + hydrogen bromide, Br -> CCC=CBr + propanal, CCC=O: ΔH 57 kJ/mol
  broken: C-C in CCC=CC(=O)CC 406, Br-H in hydrogen bromide, Br 365
  formed: C-Br in CCC=CBr 340, C-H in propanal, CCC=O 374

CN(C)c1cc(N)on1 + hydrogen, [H][H] -> CNc1cc(N)on1 + methane, C: ΔH -74 kJ/mol
  broken: N-C in CN(C)c1cc(N)on1 314, H-H in hydrogen, [H][H] 435
  formed: N-H in CNc1cc(N)on1 385, C-H in methane, C 438